Conformers, calculated (isolated molecules, atoms numbered as in the SMILES, hydrogens last, ±0.4 kJ/mol)

**C#CC[C@@H](C=O)/C=C\C(F)F**

| conformer | shape | relative energy (kJ/mol) |
| --- | --- | --- |
| 1 | C2-C3-C4-C5 175°; C3-C4-C5-O6 5°; C3-C4-C7-C8 138°; C7-C8-C9-F10 64° | 0.0 |
| 2 | C2-C3-C4-C5 179°; C3-C4-C5-O6 5°; C3-C4-C7-C8 143°; C7-C8-C9-F10 53° | 4.3 |
| 3 | C2-C3-C4-C5 61°; C3-C4-C5-O6 122°; C3-C4-C7-C8 81°; C7-C8-C9-F10 137° | 5.6 |
| 4 | C2-C3-C4-C5 -70°; C3-C4-C5-O6 -11°; C3-C4-C7-C8 146°; C7-C8-C9-F10 150° | 5.8 |
| 5 | C2-C3-C4-C5 -63°; C3-C4-C5-O6 133°; C3-C4-C7-C8 94°; C7-C8-C9-F10 -27° | 6.2 |

19
C#CC[C@@H](C=O)/C=C\C(F)F conformer 1, 0.0 kJ/mol
C -1.456 -0.411 -2.851
C -0.526 0.141 -2.319
C 0.594 0.784 -1.638
C 0.716 0.308 -0.191
C 1.951 0.896 0.473
O 2.675 1.700 -0.058
C -0.480 0.688 0.636
C -1.089 -0.095 1.525
C -0.687 -1.513 1.775
F 0.583 -1.579 2.277
F -1.509 -2.064 2.701
H -2.273 -0.883 -3.338
H 1.524 0.574 -2.165
H 0.470 1.867 -1.653
H 0.848 -0.777 -0.167
H 2.138 0.539 1.498
H -0.835 1.704 0.506
H -1.928 0.262 2.104
H -0.715 -2.142 0.886

19
C#CC[C@@H](C=O)/C=C\C(F)F conformer 2, 4.3 kJ/mol
C 2.106 -1.945 1.545
C 1.154 -1.946 0.808
C -0.001 -1.907 -0.086
C -0.331 -0.480 -0.524
C -1.512 -0.473 -1.481
O -2.150 -1.456 -1.765
C -0.677 0.395 0.649
C -0.354 1.679 0.806
C 0.469 2.467 -0.165
F -0.043 2.381 -1.430
F 1.739 1.983 -0.237
H 2.946 -1.957 2.194
H -0.870 -2.342 0.410
H 0.187 -2.520 -0.967
H 0.514 -0.046 -1.062
H -1.762 0.515 -1.899
H -1.272 -0.079 1.421
H -0.676 2.208 1.691
H 0.531 3.522 0.090

19
C#CC[C@@H](C=O)/C=C\C(F)F conformer 3, 5.6 kJ/mol
C -0.358 0.385 3.503
C -0.352 -0.127 2.413
C -0.332 -0.705 1.070
C 0.670 0.008 0.129
C 2.071 -0.128 0.692
O 2.992 -0.636 0.101
C 0.580 -0.535 -1.265
C -0.330 -0.189 -2.176
C -1.398 0.823 -1.956
F -1.514 1.616 -3.053
F -2.605 0.204 -1.794
H -0.374 0.824 4.470
H -0.084 -1.767 1.124
H -1.327 -0.636 0.631
H 0.434 1.076 0.161
H 2.200 0.263 1.714
H 1.314 -1.287 -1.521
H -0.342 -0.656 -3.151
H -1.245 1.467 -1.093

19
C#CC[C@@H](C=O)/C=C\C(F)F conformer 4, 5.8 kJ/mol
C -2.558 0.274 -2.395
C -1.562 0.762 -1.924
C -0.343 1.321 -1.341
C 0.039 0.668 -0.009
C -0.940 1.061 1.094
O -1.759 1.936 0.975
C 0.138 -0.827 -0.102
C 0.968 -1.636 0.559
C 2.041 -1.231 1.517
F 2.206 -2.212 2.441
F 1.716 -0.095 2.196
H -3.447 -0.132 -2.809
H -0.488 2.387 -1.176
H 0.478 1.201 -2.048
H 0.997 1.081 0.316
H -0.829 0.497 2.034
H -0.582 -1.290 -0.767
H 0.918 -2.704 0.392
H 3.009 -1.060 1.046

**C#CC[C@@H](C=O)/C=C/C1CCC1**

| conformer | shape | relative energy (kJ/mol) |
| --- | --- | --- |
| 1 | C2-C3-C4-C5 173°; C3-C4-C5-O6 6°; C3-C4-C7-C8 125°; C7-C8-C9-C10 -129° | 0.0 |
| 2 | C2-C3-C4-C5 -71°; C3-C4-C5-O6 -10°; C3-C4-C7-C8 129°; C7-C8-C9-C10 129° | 3.6 |
| 3 | C2-C3-C4-C5 169°; C3-C4-C5-O6 -1°; C3-C4-C7-C8 -3°; C7-C8-C9-C10 129° | 3.6 |
| 4 | C2-C3-C4-C5 174°; C3-C4-C5-O6 6°; C3-C4-C7-C8 126°; C7-C8-C9-C10 -55° | 8.2 |

**C#CC[C@@H](C=O)/C=C\C1CCC1**

| conformer | shape | relative energy (kJ/mol) |
| --- | --- | --- |
| 1 | C2-C3-C4-C5 172°; C3-C4-C5-O6 5°; C3-C4-C7-C8 112°; C7-C8-C9-C10 130° | 0.0 |
| 2 | C2-C3-C4-C5 175°; C3-C4-C5-O6 4°; C3-C4-C7-C8 145°; C7-C8-C9-C10 -135° | 1.0 |
| 3 | C2-C3-C4-C5 60°; C3-C4-C5-O6 -136°; C3-C4-C7-C8 165°; C7-C8-C9-C10 -143° | 4.3 |
| 4 | C2-C3-C4-C5 -71°; C3-C4-C5-O6 -10°; C3-C4-C7-C8 149°; C7-C8-C9-C10 -136° | 4.7 |
| 5 | C2-C3-C4-C5 173°; C3-C4-C5-O6 6°; C3-C4-C7-C8 135°; C7-C8-C9-C10 129° | 5.3 |

**C#CC[C@@H](C=O)/C=C/CC(=O)O**

| conformer | shape | relative energy (kJ/mol) |
| --- | --- | --- |
| 1 | C2-C3-C4-C5 174°; C3-C4-C5-O6 5°; C3-C4-C7-C8 129°; C7-C8-C9-C10 -126°; C8-C9-C10-O11 -8° | 0.0 |
| 2 | C2-C3-C4-C5 174°; C3-C4-C5-O6 5°; C3-C4-C7-C8 122°; C7-C8-C9-C10 127°; C8-C9-C10-O11 15° | 1.4 |
| 3 | C2-C3-C4-C5 167°; C3-C4-C5-O6 -4°; C3-C4-C7-C8 -3°; C7-C8-C9-C10 127°; C8-C9-C10-O11 5° | 4.6 |
| 4 | C2-C3-C4-C5 -63°; C3-C4-C5-O6 134°; C3-C4-C7-C8 111°; C7-C8-C9-C10 125°; C8-C9-C10-O11 7° | 5.1 |
| 5 | C2-C3-C4-C5 59°; C3-C4-C5-O6 118°; C3-C4-C7-C8 109°; C7-C8-C9-C10 125°; C8-C9-C10-O11 6° | 5.4 |